## Vibrations, computed (gas phase, harmonic)

### CC(=O)NCN(C)C(=O)CF, C6H11FN2O2

Frequencies (harmonic, cm-1): 18, 43, 61, 77, 110, 117, 139, 187, 217, 237, 310, 400, 410, 476, 501, 555, 576, 622, 664, 707, 784, 861, 1005, 1012, 1035, 1061, 1075, 1083, 1126, 1159, 1206, 1256, 1270, 1283, 1365, 1396, 1406, 1421, 1458, 1468, 1482, 1493, 1495, 1507, 1518, 1542, 1555, 1709, 1744, 3052, 3061, 3064, 3100, 3130, 3146, 3150, 3154, 3164, 3171, 3643
Zero-point energy: 4.900 eV
Entropy at 298.15 K (vibrations below 60 cm^-1 counted as 60): 469.9 J/(mol K)
Rotational constants (GHz): 2.137, 0.603, 0.537

### CC(=O)NCN(C)C(=O)COc1ccccc1, C12H16N2O3

Frequencies (harmonic, cm-1): 28, 38, 44, 66, 81, 92, 97, 120, 148, 188, 199, 216, 251, 301, 330, 385, 412, 420, 440, 471, 512, 521, 552, 565, 603, 620, 622, 689, 704, 724, 769, 777, 800, 841, 860, 910, 982, 995, 999, 1007, 1015, 1035, 1046, 1062, 1070, 1087, 1107, 1126, 1157, 1171, 1192, 1200, 1252, 1254, 1281, 1288, 1331, 1360, 1364, 1386, 1403, 1416, 1456, 1470, 1477, 1484, 1491, 1494, 1501, 1513, 1532, 1538, 1545, 1637, 1650, 1704, 1751, 3049, 3057, 3070, 3107, 3125, 3127, 3127, 3164, 3168, 3171, 3183, 3191, 3204, 3212, 3218, 3626
Zero-point energy: 7.440 eV
Entropy at 298.15 K (vibrations below 60 cm^-1 counted as 60): 550.5 J/(mol K)
Rotational constants (GHz): 0.595, 0.452, 0.346